Conformers (computed, gas phase, atoms numbered as in the SMILES, hydrogens last, ±0.4 kJ/mol)

CC(=O)/C(Cc1ccc(C#N)cc1)=N/O

conformer: shape | energy above the lowest (kJ/mol)
1: C1-C2-C4-C5 179°; C2-C4-C5-C6 -90°; C4-C5-C6-C7 85°; C4-N14-O15-H25 179° | 0.00
2: C1-C2-C4-C5 178°; C2-C4-C5-C6 -87°; C4-C5-C6-C7 86°; C4-N14-O15-H25 178° | 0.03

FC(F)(F)[C@H]1CCC[C@@H](S)O1

1: F1-C2-C5-C6 179°; C8-C9-S10-H20 -175°; C2 on C5 equatorial; S10 on C9 equatorial | 0.00
2: F1-C2-C5-C6 180°; C8-C9-S10-H20 -61°; C2 on C5 equatorial; S10 on C9 equatorial | 8.73
3: F1-C2-C5-C6 -167°; C8-C9-S10-H20 -177°; C2 on C5 axial; S10 on C9 axial | 17.35
4: F1-C2-C5-C6 62°; C8-C9-S10-H20 -176° | 19.05
5: F1-C2-C5-C6 -49°; C8-C9-S10-H20 46°; C2 on C5 axial; S10 on C9 axial | 19.80

O=C1N[C@H](c2ccccc2)[C@@H]1c1ccncc1

1: N3-C4-C5-C6 -31°; C4-C11-C12-C13 -109° | 0.00
2: N3-C4-C5-C6 -32°; C4-C11-C12-C13 -112° | 0.04